## Bond dissociation enthalpy by substituent (calculated, gas phase, 298.15 K, ±0.02 eV)

substituent      molecule                      product                                bond dissociation enthalpy (eV)
phenyl           FC(F)(F)c1cccc(OCc2ccccc2)c1  [O]c1cccc(C(F)(F)F)c1 + [CH2]c1ccccc1  2.445
carboxy          O=C(O)COc1cccc(C(F)(F)F)c1    [CH2]C(=O)O + [O]c1cccc(C(F)(F)F)c1    2.648
acetyl           CC(=O)COc1cccc(C(F)(F)F)c1    [CH2]C(C)=O + [O]c1cccc(C(F)(F)F)c1    2.652
methoxycarbonyl  COC(=O)COc1cccc(C(F)(F)F)c1   [CH2]C(=O)OC + [O]c1cccc(C(F)(F)F)c1   2.670
acetamido        CC(=O)NCOc1cccc(C(F)(F)F)c1   [CH2]NC(C)=O + [O]c1cccc(C(F)(F)F)c1   2.834
methyl           CCOc1cccc(C(F)(F)F)c1         [CH2]C + [O]c1cccc(C(F)(F)F)c1         3.009
aminomethyl      NCCOc1cccc(C(F)(F)F)c1        [CH2]CN + [O]c1cccc(C(F)(F)F)c1        3.054
hydroxy          OCOc1cccc(C(F)(F)F)c1         [CH2]O + [O]c1cccc(C(F)(F)F)c1         3.102

substituent         molecule               product                         bond dissociation enthalpy (eV)
mercapto            CS(=O)(=O)CCS          CS(=O)(=O)C[CH]S + [H]          4.005
methylsulfinyl      CS(=O)CCS(C)(=O)=O     CS(=O)[CH]CS(C)(=O)=O + [H]     4.167
bromo               CS(=O)(=O)CCBr         CS(=O)(=O)C[CH]Br + [H]         4.206
2-oxopropyl         CC(=O)CCCS(C)(=O)=O    CC(=O)C[CH]CS(C)(=O)=O + [H]    4.208
methyl              CCCS(C)(=O)=O          C[CH]CS(C)(=O)=O + [H]          4.211
dimethylphosphoryl  CP(C)(=O)CCS(C)(=O)=O  CP(C)(=O)[CH]CS(C)(=O)=O + [H]  4.221
benzyl              CS(=O)(=O)CCCc1ccccc1  CS(=O)(=O)C[CH]Cc1ccccc1 + [H]  4.231
H                   CCS(C)(=O)=O           [CH2]CS(C)(=O)=O + [H]          4.381

substituent        molecule                product                          bond dissociation enthalpy (eV)
vinyl              C=CCOC(=O)CS(C)=O       [CH2]C=C + CS(=O)CC([O])=O       3.296
dimethylphosphino  CP(C)COC(=O)CS(C)=O     [CH2]P(C)C + CS(=O)CC([O])=O     3.704
bromo              CS(=O)CC(=O)OCBr        CS(=O)CC([O])=O + [CH2]Br        3.828
trifluoromethyl    CS(=O)CC(=O)OCC(F)(F)F  CS(=O)CC([O])=O + [CH2]C(F)(F)F  3.870
H                  COC(=O)CS(C)=O          [CH3] + CS(=O)CC([O])=O          3.884
fluoromethyl       CS(=O)CC(=O)OCCF        CS(=O)CC([O])=O + [CH2]CF        3.957
acetoxy            CC(=O)OCOC(=O)CS(C)=O   [CH2]OC(C)=O + CS(=O)CC([O])=O   4.059